Conformers of O=C(O)[C@H]1C(=O)OC[C@@H]1O, computed (isolated molecules, atoms numbered as in the SMILES, hydrogens last, ±0.1 kcal/mol)

| conformer | shape | ΔE (kcal/mol) |
| --- | --- | --- |
| 1 | O1-C2-O3-H11 173°; O1-C2-C4-C5 -153°; C8-C9-O10-H16 -180°; hydrogen bond O3-H···O6 1.86 Å | 0.00 |
| 2 | O1-C2-O3-H11 3°; O1-C2-C4-C5 -100°; C8-C9-O10-H16 161° | 3.08 |
| 3 | O1-C2-O3-H11 172°; O1-C2-C4-C5 -136°; C8-C9-O10-H16 76°; hydrogen bond O3-H···O6 1.98 Å | 3.69 |
| 4 | O1-C2-O3-H11 2°; O1-C2-C4-C5 -89°; C8-C9-O10-H16 67° | 3.76 |